# Vibrations of OCCc1ccc(C2CCC2)cc1, C12H16O (calculated, isolated molecules, harmonic)

Frequencies (harmonic, cm-1): 25, 48, 51, 107, 129, 160, 201, 261, 316, 347, 377, 414, 437, 444, 490, 574, 614, 647, 712, 753, 793, 795, 834, 857, 884, 903, 927, 939, 953, 962, 970, 986, 1022, 1041, 1042, 1061, 1094, 1129, 1136, 1197, 1201, 1203, 1225, 1229, 1238, 1253, 1255, 1261, 1276, 1284, 1322, 1345, 1365, 1374, 1386, 1426, 1442, 1484, 1485, 1492, 1516, 1519, 1555, 1615, 1664, 3010, 3032, 3043, 3056, 3060, 3069, 3096, 3106, 3115, 3119, 3134, 3162, 3167, 3180, 3184, 3809
Zero-point energy: 666.2 kJ/mol
Entropy at 298.15 K (vibrations below 60 cm^-1 counted as 60): 462.0 J/(mol K)
Rotational constants (GHz): 2.051, 0.356, 0.343